**Tautomeric equilibria, computed (isolated molecules, 298.15 K, ±0.014 to 0.03 eV)**

| tautomer A | tautomer B | ΔH (A to B) (eV) | ΔG (A to B) (eV) |
| --- | --- | --- | --- |
| C=CC=C(O)Nc1cccc(CN)c1 | C=CCC(=O)Nc1cccc(CN)c1 | -0.847 | -0.862 |
| C=CCC(O)=Nc1cccc(CN)c1 | C=CCC(=O)Nc1cccc(CN)c1 | -0.488 | -0.501 |
| CN(C)c1cccc(N=C(O)CC(C)(C)C)c1 | CN(C)c1cccc(NC(=O)CC(C)(C)C)c1 | -0.505 | -0.499 |
| CN(C)c1cccc(NC(O)=CC(C)(C)C)c1 | CN(C)c1cccc(NC(=O)CC(C)(C)C)c1 | -1.096 | -1.093 |
| C=C(O)CN(C)C(O)=CP(C)C | CC(=O)CN(C)C(=O)CP(C)C | -1.258 | -1.296 |
| CC(=O)CN(C)C(O)=CP(C)C | CC(=O)CN(C)C(=O)CP(C)C | -0.834 | -0.823 |
| CC(O)=CN(C)C(O)=CP(C)C | CC(=O)CN(C)C(=O)CP(C)C | -1.105 | -1.116 |
| C=C(O)CN(C)C(=O)CP(C)C | CC(=O)CN(C)C(=O)CP(C)C | -0.372 | -0.440 |
| C=C1NC=NC=C1CC | CCc1cncnc1C | -0.757 | -0.786 |
| C=C1N=CNC=C1CC | CCc1cncnc1C | -0.839 | -0.852 |
| O=CC(O)C(O)O | O=C(CO)C(O)O | -0.042 | -0.074 |
| OC=C(O)C(O)O | O=C(CO)C(O)O | -0.301 | -0.322 |
| O=C(O)C(O)CO | O=C(CO)C(O)O | 0.674 | 0.637 |
| OCC(O)=C(O)O | O=C(CO)C(O)O | -0.425 | -0.405 |
| N#CC1=C(O)CCC(N)C1 | N#CC1CC(N)CCC1=O | -0.064 | -0.064 |
| N#CC1CC(N)CC=C1O | N#CC1CC(N)CCC1=O | -0.386 | -0.383 |
| CC(=O)C(O)C(O)=CC=C(O)O | CC(=O)C(O)C(=O)CCC(=O)O | -1.347 | -1.352 |
| CC(O)C(O)C(=O)C=CC(=O)O | CC(=O)C(O)C(=O)CCC(=O)O | -0.776 | -0.771 |
| CC(=O)C(O)=C(O)CC=C(O)O | CC(=O)C(O)C(=O)CCC(=O)O | -1.176 | -1.178 |
| C=C(O)C(O)=C(O)CCC(=O)O | CC(=O)C(O)C(=O)CCC(=O)O | -0.836 | -0.872 |
| N=C1C=NC(=C(O)O)N=C1 | Nc1cnc(C(=O)O)nc1 | -1.140 | -1.163 |
| N=C1C=NC(C(=O)O)N=C1 | Nc1cnc(C(=O)O)nc1 | -1.279 | -1.261 |
| C=CC(OC(=C)O)B(O)O | C=CC(OC(C)=O)B(O)O | -1.127 | -1.149 |
| CSC=C(O)N(C)CO | CSCC(=O)N(C)CO | -0.793 | -0.798 |
| CC(=O)OCC(O)=CCO | CC(=O)OCC(=O)CCO | -0.471 | -0.445 |
| C=C(O)OCC(O)=CCO | CC(=O)OCC(=O)CCO | -1.630 | -1.618 |
| C=C(O)OCC(=O)CCO | CC(=O)OCC(=O)CCO | -1.273 | -1.252 |
| C=C(O)OC=C(O)CCO | CC(=O)OCC(=O)CCO | -1.603 | -1.584 |
| C#CC1C=C(O)N(C=C)CC1 | C#CC1CCN(C=C)C(=O)C1 | -0.963 | -0.951 |